# Conformers (calculated, isolated molecules, atoms numbered as in the SMILES, hydrogens last, from a machine-learned potential, ±0.1 kcal/mol)

## N#C[C@H]1NCCC[C@@H]1C#CC(=O)O

| conformer | shape | energy above the lowest (kcal/mol) |
| --- | --- | --- |
| 1 | C10-C11-O13-H23 -180°; C2 on C3 axial; C9 on C8 axial | 0.00 |
| 2 | C10-C11-O13-H23 -180°; C2 on C3 equatorial; C9 on C8 equatorial | 1.21 |
| 3 | C10-C11-O13-H23 -1°; C2 on C3 equatorial; C9 on C8 equatorial | 3.00 |
| 4 | C10-C11-O13-H23 1°; C2 on C3 axial; C9 on C8 axial | 3.02 |
| 5 | C10-C11-O13-H23 180° | 5.22 |

## C=CCCOC(=O)OCc1ccncc1

| conformer | shape | energy above the lowest (kcal/mol) |
| --- | --- | --- |
| 1 | C1-C2-C3-C4 -115°; C2-C3-C4-O5 -178°; C3-C4-O5-C6 81°; C4-O5-C6-O7 1°; O5-C6-O8-C9 175° | 0.00 |
| 2 | C1-C2-C3-C4 -116°; C2-C3-C4-O5 -174°; C3-C4-O5-C6 -81°; C4-O5-C6-O7 -1°; O5-C6-O8-C9 -177° | 0.04 |
| 3 | C1-C2-C3-C4 114°; C2-C3-C4-O5 175°; C3-C4-O5-C6 81°; C4-O5-C6-O7 2°; O5-C6-O8-C9 177° | 0.06 |
| 4 | C1-C2-C3-C4 -115°; C2-C3-C4-O5 -172°; C3-C4-O5-C6 -82°; C4-O5-C6-O7 -1°; O5-C6-O8-C9 176° | 0.15 |
| 5 | C1-C2-C3-C4 122°; C2-C3-C4-O5 61°; C3-C4-O5-C6 83°; C4-O5-C6-O7 2°; O5-C6-O8-C9 -176° | 0.27 |

## CS(=O)(=O)c1cnc(C=O)cn1

| conformer | shape | energy above the lowest (kcal/mol) |
| --- | --- | --- |
| 1 | C1-S2-C5-C6 -135°; N7-C8-C9-O10 179° | 0.00 |
| 2 | C1-S2-C5-C6 -135°; N7-C8-C9-O10 2° | 4.16 |